A relaxed molecule: calculated positions (Å); atoms in the order of the SMILES, hydrogens last

# O=C[C@@H](C[N+](=O)[O-])C(=O)O

15
O=C[C@@H](C[N+](=O)[O-])C(=O)O
O -0.412 -2.405 0.556
C -0.535 -1.557 -0.288
C -0.689 -0.086 0.096
C 0.170 0.260 1.287
N 1.625 0.130 0.939
O 2.416 0.497 1.785
O 1.914 -0.343 -0.150
C -0.478 0.896 -1.033
O 0.018 1.981 -0.904
O -0.960 0.430 -2.197
H -0.574 -1.796 -1.358
H -1.737 0.026 0.401
H 0.006 -0.433 2.107
H 0.039 1.283 1.619
H -0.801 1.117 -2.857

Double bonds: O1=C2, N5=O6, C8=O9